# Enthalpies of isomers, calculated (gas phase, 298.15 K)

## C13H8N4O2S (±4 kJ/mol)

isomer: enthalpy above the lowest of these (kJ/mol)
Nc1cc(C#Cc2ncccn2)nc(C=O)c1C(=O)S: 0.0
C#Cc1snc([N+](=O)[O-])c1/C=N/c1cnccc1C=C: 385.8

## C12H21NO (±1 kJ/mol)

C1CO[C@H]2CCC[C@]23CNCC[C@H]3C1: 0.0
C1CO[C@H]2CCC[C@]23CNCC[C@@H]3C1: 4.8
C1CO[C@H]2CCC[C@@]23CNCC[C@H]3C1: 5.8
C1CO[C@H]2CCC[C@@]23CNCC[C@@H]3C1: 31.4

## C9H13NO2 (±0.9 kJ/mol)

C=CC[C@H](/C=C/C(N)=O)OC=C: 0.0
C=CC[C@H](/C=C\C(N)=O)OC=C: 0.3

## C8H13Cl (±0.8 kJ/mol)

C=CC[C@H]1CC[C@@H](Cl)C1: 0.0
C=CC[C@H]1CC[C@H](Cl)C1: 0.0

## C10H13ClOSi (±2 kJ/mol)

C=C(C)[SiH2]OCc1ccc(Cl)cc1: 0.0
CC(=O)CC[SiH2]c1ccc(Cl)cc1: 18.4
O=CC[C@H](C[SiH3])c1ccc(Cl)cc1: 77.5

## C6H10N2O2 (±1.9 kJ/mol)

NN1CC[C@H](C=O)CC1=O: 0.0
COc1cc(N(C)C)no1: 151.4
CON1CCO[C@H](C#N)C1: 200.5